Conformers, calculated (isolated molecules, atoms numbered as in the SMILES, hydrogens last, ±0.1 kcal/mol)

CO[C@@]12CCCCC[C@H](B(O)O)[C@H]1CCCOC2:

| conformer | shape | relative energy (kcal/mol) |
| --- | --- | --- |
| 1 | C1-O2-C3-C4 56°; C8-C9-B10-O11 1°; C9-B10-O11-H33 178°; C9-B10-O12-H34 2°; hydrogen bond O12-H···O2 1.84 Å | 0.00 |
| 2 | C1-O2-C3-C4 56°; C8-C9-B10-O11 -10°; C9-B10-O11-H33 -1°; C9-B10-O12-H34 1°; hydrogen bond O12-H···O2 2.02 Å | 3.21 |
| 3 | C1-O2-C3-C4 56°; C8-C9-B10-O11 162°; C9-B10-O11-H33 -179°; C9-B10-O12-H34 0° | 6.32 |
| 4 | C1-O2-C3-C4 53°; C8-C9-B10-O11 -37°; C9-B10-O11-H33 0°; C9-B10-O12-H34 -178° | 8.62 |
| 5 | C1-O2-C3-C4 54°; C8-C9-B10-O11 120°; C9-B10-O11-H33 -177°; C9-B10-O12-H34 178° | 12.98 |

COC(COC(C)=O)(OC)c1ccc(F)cc1:

| conformer | shape | relative energy (kcal/mol) |
| --- | --- | --- |
| 1 | C1-O2-C3-C4 -180°; O2-C3-C4-O5 -174°; C3-C4-O5-C6 -108°; C4-O5-C6-C7 176°; O2-C3-O9-C10 -53° | 0.00 |
| 2 | C1-O2-C3-C4 59°; O2-C3-C4-O5 -81°; C3-C4-O5-C6 -96°; C4-O5-C6-C7 173°; O2-C3-O9-C10 -59° | 1.24 |
| 3 | C1-O2-C3-C4 58°; O2-C3-C4-O5 174°; C3-C4-O5-C6 -177°; C4-O5-C6-C7 -179°; O2-C3-O9-C10 -56° | 1.77 |
| 4 | C1-O2-C3-C4 -59°; O2-C3-C4-O5 -179°; C3-C4-O5-C6 -109°; C4-O5-C6-C7 175°; O2-C3-O9-C10 57° | 2.13 |
| 5 | C1-O2-C3-C4 63°; O2-C3-C4-O5 -70°; C3-C4-O5-C6 -173°; C4-O5-C6-C7 179°; O2-C3-O9-C10 -55° | 2.47 |

CCOc1ccc(C/N=N/[C@]2([Si](C)(C)C)C[C@H](C)C2)nc1NC:

| conformer | shape | relative energy (kcal/mol) |
| --- | --- | --- |
| 1 | C1-C2-O3-C4 -179°; C2-O3-C4-C5 -1°; C6-C7-C8-N9 103°; C7-C8-N9-N10 115°; N9-N10-C11-Si12 102° | 0.00 |
| 2 | C1-C2-O3-C4 -180°; C2-O3-C4-C5 -1°; C6-C7-C8-N9 87°; C7-C8-N9-N10 104°; N9-N10-C11-Si12 98° | 0.55 |
| 3 | C1-C2-O3-C4 -179°; C2-O3-C4-C5 -2°; C6-C7-C8-N9 85°; C7-C8-N9-N10 100°; N9-N10-C11-Si12 96° | 0.60 |
| 4 | C1-C2-O3-C4 179°; C2-O3-C4-C5 -1°; C6-C7-C8-N9 -33°; C7-C8-N9-N10 -120°; N9-N10-C11-Si12 -102° | 1.73 |
| 5 | C1-C2-O3-C4 -179°; C2-O3-C4-C5 -1°; C6-C7-C8-N9 86°; C7-C8-N9-N10 -113°; N9-N10-C11-Si12 104° | 2.19 |